# Dissociation curves, computed (isolated molecules, molecules kept rigid in the shapes that they have in contact, zero with the same shapes far apart, ±0.4 kJ/mol)

## O=C[C@@H]1CS1 and C1CCOC1, H···O

distance (Å),energy (kJ/mol)
1.76,-9.3
1.96,-21.2
2.16,-23.9
2.36,-22.5
2.56,-19.6
2.86,-15.1
3.16,-11.2
3.66,-6.9
4.16,-4.4
5.16,-2.0
6.16,-1.0
8.16,-0.4

## O=C(O)NCF and Clc1ccccc1, H···Cl

distance (Å),energy (kJ/mol)
1.96,-7.5
2.16,-20.4
2.36,-23.1
2.56,-21.6
2.76,-18.7
3.06,-14.1
3.36,-10.4
3.86,-6.2
4.36,-3.9
5.36,-1.7
6.36,-0.9
8.36,-0.4

## F[C@@H]1C=CC1 and C#N, F···C

distance (Å),energy (kJ/mol)
2.71,-7.8
2.91,-16.6
3.11,-18.5
3.31,-17.5
3.51,-15.5
3.81,-12.4
4.11,-9.7
4.61,-6.5
5.11,-4.4
6.11,-2.3
7.11,-1.3
9.11,-0.5